Reaction enthalpies from bond strengths (calculated, isolated molecules, 298.15 K, bond dissociation enthalpies in kJ/mol, ±2 kJ/mol)

O=C=CC=CCO + ClCl (chlorine) -> O=C=CC=CC(O)Cl + Cl (hydrogen chloride): ΔH -139.2 kJ/mol
  broken: C-H in O=C=CC=CCO 325.6, Cl-Cl in ClCl (chlorine) 242.0
  formed: C-Cl in O=C=CC=CC(O)Cl 275.7, H-Cl in Cl (hydrogen chloride) 431.1